## Geometry, calculated (gas phase, Å, at the energy minimum)

39
C16H19NO3
H -1.673 -0.307 -3.216
O 1.891 3.162 0.655
H 1.999 1.745 2.576
H 0.141 -0.268 0.101
H -0.680 0.504 -1.998
C -1.228 -0.411 -2.228
C -0.295 -1.648 -2.169
C -2.513 -2.392 0.591
C -1.820 -1.868 -0.487
C 1.410 2.069 0.021
H 3.367 0.779 2.017
H 2.882 -0.557 -1.239
C 1.818 -0.748 -1.144
C -3.678 -1.732 0.983
O 0.749 2.121 -0.998
H -3.729 0.812 -1.273
C 1.225 -0.351 0.173
H -5.024 -0.098 0.639
H 0.900 -2.139 1.362
H 2.194 -0.859 3.371
H -2.165 -3.280 1.098
C -3.394 -0.080 -0.761
H 2.015 5.167 0.616
C 1.171 -1.330 -2.155
C 1.638 -0.425 2.544
C 2.277 0.856 2.019
N 1.766 0.929 0.650
C 1.605 -1.314 1.305
H 1.946 4.412 -1.001
H 0.476 4.524 -0.021
C 1.555 4.392 0.013
H -4.248 -2.117 1.816
O -0.654 -2.383 -0.962
H -0.512 -2.317 -3.002
C -4.118 -0.591 0.317
H 1.727 -1.588 -3.047
C -2.240 -0.730 -1.163
H 0.622 -0.216 2.882
H 2.598 -1.725 1.112
SMILES: COC(=O)N1CCC[C@@H]1/C=C\[C@@H]1Cc2ccccc2O1

39
C16H19NO3
H 1.507 -1.037 3.596
H -5.421 -0.729 0.782
C 2.495 0.615 -2.455
H -2.630 -0.333 3.841
C 3.416 0.627 -4.641
C -2.224 -0.662 1.089
C -0.566 -0.904 4.325
H -4.257 -1.449 -0.364
H 0.801 -0.570 -0.605
H 0.190 2.234 -1.551
H 4.548 0.130 -2.860
H 1.410 2.173 0.657
C -4.431 -0.646 0.347
C 2.179 1.001 -5.159
O 2.510 0.471 -1.100
C 1.253 0.997 -2.951
C 0.503 -1.358 3.331
H 0.128 1.492 -4.712
H -2.268 -2.043 3.589
C 1.087 1.193 -4.310
H 4.253 0.484 -5.310
H -0.652 0.717 -1.894
H -0.405 0.137 4.604
H 0.548 1.279 2.672
C 1.120 0.470 -0.663
N -1.417 -0.742 2.164
H -0.582 -1.499 5.235
C 0.574 0.639 1.795
H 0.499 -2.445 3.253
O -1.845 -0.534 -0.060
C 0.328 1.173 -1.779
C -1.859 -1.032 3.526
C 1.049 1.150 0.659
C 0.041 -0.751 2.000
O -3.524 -0.743 1.447
C 3.595 0.425 -3.272
H 2.065 1.146 -6.224
H 0.300 -1.386 1.156
H -4.315 0.309 -0.159
SMILES: COC(=O)N1CCC[C@@H]1/C=C\[C@H]1Cc2ccccc2O1

30
C13H12F3NO
H -1.423 -2.601 0.557
C -0.667 -2.202 1.188
H 0.861 -0.236 3.202
C -2.014 -0.066 -1.691
C 2.457 -0.814 1.884
C 1.231 -1.152 2.740
F -4.346 -0.342 -1.841
F -3.148 -1.219 -3.403
C 0.174 -1.750 1.927
C 1.395 2.117 -0.272
H 2.907 -1.728 1.501
H -1.103 2.084 0.754
H 3.190 -0.282 2.485
H 1.142 3.109 0.092
O 2.452 1.973 1.882
H 2.158 2.226 -1.043
N 2.107 0.029 0.763
H -0.745 -0.742 -3.283
C 0.188 1.408 -0.821
C -2.122 0.739 -0.561
C -3.172 -0.923 -2.101
C 2.025 1.379 0.908
H 1.527 -0.388 0.054
H -3.055 0.787 -0.020
C -1.025 1.469 -0.132
F -3.169 -2.095 -1.438
H 1.204 0.568 -2.513
H 1.520 -1.832 3.541
C 0.273 0.613 -1.962
C -0.821 -0.127 -2.398
SMILES: C#CCCNC(=O)Cc1ccc(C(F)(F)F)cc1

33
C10H19N3O
O -0.976 0.749 -1.257
C -0.397 0.160 -0.354
C 1.800 0.737 -1.287
N -1.089 -0.595 0.557
H -4.103 -1.602 1.667
H 3.590 -0.631 1.805
H -2.726 -0.916 -1.562
H 0.770 0.464 2.495
H 1.761 -1.655 0.479
H 2.317 2.578 -2.264
H 1.389 -1.206 2.908
C -3.254 -0.939 1.701
H 2.335 0.250 -3.316
N -3.020 -1.423 -0.736
C 1.621 -0.080 -2.562
H 1.797 -1.139 -2.370
N 0.971 0.231 -0.175
C 1.599 2.227 -1.522
H 2.822 0.590 -0.937
H 0.593 2.426 -1.880
C 1.626 -0.617 0.773
H 0.615 0.045 -2.956
H -2.683 -0.944 2.618
H -2.836 1.222 1.350
H -0.593 -1.202 1.182
C -3.354 0.367 0.945
C 2.730 -0.015 1.590
H 2.936 1.031 1.424
H -4.272 0.567 0.417
H -2.641 -2.360 -0.793
C 1.424 -0.356 2.242
H 1.758 2.783 -0.599
C -2.510 -0.747 0.417
SMILES: CC(C)N(C(=O)NC1(N)CC1)C1CC1

17
C5H9NO2
H 3.003 -0.594 -2.061
H -4.214 -1.253 2.746
O -3.524 -0.592 2.834
H 1.729 -1.215 -3.133
O 1.040 -0.354 -1.443
C -0.763 -0.119 0.618
C 0.283 0.711 0.545
C 2.005 -0.403 -2.468
H 0.422 1.475 1.302
C -1.731 -0.030 1.691
H -1.623 0.726 2.465
H 2.308 0.530 -0.080
C 1.315 0.675 -0.529
H 1.343 1.645 -1.045
H -0.912 -0.884 -0.130
H 2.030 0.534 -3.032
N -2.714 -0.849 1.721
SMILES: COC/C=C/C=N/O

17
C5H9NO2
H 1.884 2.686 1.265
H 2.131 0.547 -0.769
H 1.304 -1.763 -0.197
O -3.295 -1.321 -0.223
C -1.282 -2.252 -0.309
C 1.275 2.700 0.357
H -0.667 -3.138 -0.410
H 1.927 2.894 -0.500
O 0.574 1.489 0.196
C 0.696 -0.869 -0.095
C 1.453 0.402 0.084
N -2.540 -2.495 -0.361
C -0.638 -0.963 -0.133
H 0.537 3.493 0.432
H -4.192 -1.653 -0.284
H 2.086 0.327 0.979
H -1.252 -0.083 -0.034
SMILES: COC/C=C/C=N\O